Tautomeric equilibria, calculated (isolated molecules, 298.15 K, ±0.6 kcal/mol)

tautomer A	tautomer B	ΔH (A to B) (kcal/mol)	ΔG (A to B) (kcal/mol)
CC(C)CC(=O)N(C)CS(C)(=O)=O	CC(C)C=C(O)N(C)CS(C)(=O)=O	24.5	24.8